Conformers of N[C@@]1(F)SCC[C@H]1C[C@H]1C[C@@H]2OC[C@@H]2N1, calculated (isolated molecules, atoms numbered as in the SMILES, hydrogens last, ±0.4 kJ/mol)

| conformer | shape | energy above the lowest (kJ/mol) |
| --- | --- | --- |
| 1 | H16-N1-C2-F3 51°; C6-C7-C8-C9 -171°; C7-C8-C9-C10 174°; hydrogen bond N1-H···N15 2.27 Å | 0.00 |
| 2 | H16-N1-C2-F3 45°; C6-C7-C8-C9 -66°; C7-C8-C9-C10 -178° | 8.64 |
| 3 | H16-N1-C2-F3 43°; C6-C7-C8-C9 178°; C7-C8-C9-C10 143°; hydrogen bond N1-H···N15 2.12 Å | 9.16 |
| 4 | H16-N1-C2-F3 -162°; C6-C7-C8-C9 -168°; C7-C8-C9-C10 173°; hydrogen bond N1-H···N15 2.25 Å | 11.74 |
| 5 | H16-N1-C2-F3 -75°; C6-C7-C8-C9 -67°; C7-C8-C9-C10 -179° | 12.37 |